Acidities of C#CC(N)C(=O)NCC(N)=O, computed (gas phase, 298.15 K, ±0.5 kcal/mol)

| ion formed | atom | deprotonation enthalpy (kcal/mol) |
| --- | --- | --- |
| C#CC(N)C(=O)[N-]CC(N)=O | N | 341.2 |
| C#C[C-](N)C(=O)NCC(N)=O | C | 346.6 |
| C#CC(N)C(=O)NCC([NH-])=O | N | 347.0 |
| [C-]#CC(N)C(=O)NCC(N)=O | C | 359.3 |
| C#CC(N)C(=O)N[CH-]C(N)=O | C | 359.6 |